Bond lengths and angles (computed, gas phase, atoms numbered as in the SMILES, hydrogens last):

CC(=O)N[C@]1(CCO)CN1/C=C\C=C/CNc1cnoc1:

{"bond": "C1-C2", "length_angstrom": 1.505}
{"bond": "C2=O3", "length_angstrom": 1.225}
{"bond": "C2-N4", "length_angstrom": 1.354}
{"bond": "N4-C5", "length_angstrom": 1.430}
{"bond": "C5-C6", "length_angstrom": 1.511}
{"bond": "C6-C7", "length_angstrom": 1.523}
{"bond": "C7-O8", "length_angstrom": 1.409}
{"bond": "C5-C9", "length_angstrom": 1.484}
{"bond": "C9-N10", "length_angstrom": 1.457}
{"bond": "N10-C11", "length_angstrom": 1.399}
{"bond": "C11=C12", "length_angstrom": 1.346}
{"bond": "C12-C13", "length_angstrom": 1.452}
{"bond": "C13=C14", "length_angstrom": 1.346}
{"bond": "C14-C15", "length_angstrom": 1.500}
{"bond": "C15-N16", "length_angstrom": 1.459}
{"bond": "N16-C17", "length_angstrom": 1.394}
{"bond": "C17:C18", "length_angstrom": 1.424}
{"bond": "C18:N19", "length_angstrom": 1.306}
{"bond": "N19:O20", "length_angstrom": 1.380}
{"bond": "O20:C21", "length_angstrom": 1.354}
{"bond": "N10-C5", "length_angstrom": 1.475}
{"bond": "C21:C17", "length_angstrom": 1.359}
{"bond": "C1-H22", "length_angstrom": 1.087}
{"bond": "C1-H23", "length_angstrom": 1.087}
{"bond": "C1-H24", "length_angstrom": 1.088}
{"bond": "N4-H25", "length_angstrom": 1.007}
{"bond": "C6-H26", "length_angstrom": 1.091}
{"bond": "C6-H27", "length_angstrom": 1.092}
{"bond": "C7-H28", "length_angstrom": 1.095}
{"bond": "C7-H29", "length_angstrom": 1.089}
{"bond": "O8-H30", "length_angstrom": 0.966}
{"bond": "C9-H31", "length_angstrom": 1.081}
{"bond": "C9-H32", "length_angstrom": 1.082}
{"bond": "C11-H33", "length_angstrom": 1.083}
{"bond": "C12-H34", "length_angstrom": 1.081}
{"bond": "C13-H35", "length_angstrom": 1.085}
{"bond": "C14-H36", "length_angstrom": 1.084}
{"bond": "C15-H37", "length_angstrom": 1.093}
{"bond": "C15-H38", "length_angstrom": 1.087}
{"bond": "N16-H39", "length_angstrom": 1.009}
{"bond": "C18-H40", "length_angstrom": 1.078}
{"bond": "C21-H41", "length_angstrom": 1.074}

{"angle": "C1-C2-O3", "value_degrees": 121.8}
{"angle": "C1-C2-N4", "value_degrees": 115.6}
{"angle": "O3-C2-N4", "value_degrees": 122.6}
{"angle": "C2-N4-C5", "value_degrees": 124.2}
{"angle": "N4-C5-C6", "value_degrees": 117.3}
{"angle": "N4-C5-C9", "value_degrees": 115.8}
{"angle": "N4-C5-N10", "value_degrees": 115.2}
{"angle": "C6-C5-C9", "value_degrees": 120.8}
{"angle": "C6-C5-N10", "value_degrees": 115.4}
{"angle": "C9-C5-N10", "value_degrees": 59.0}
{"angle": "C5-C6-C7", "value_degrees": 114.4}
{"angle": "C6-C7-O8", "value_degrees": 114.0}
{"angle": "C5-C9-N10", "value_degrees": 60.2}
{"angle": "C9-N10-C11", "value_degrees": 119.2}

CC(=O)N[C@]1(CCO)CN1/C=C\C=C\CNc1cnoc1:

{"bond": "C1-C2", "length_angstrom": 1.513}
{"bond": "C2=O3", "length_angstrom": 1.217}
{"bond": "C2-N4", "length_angstrom": 1.362}
{"bond": "N4-C5", "length_angstrom": 1.427}
{"bond": "C5-C6", "length_angstrom": 1.513}
{"bond": "C6-C7", "length_angstrom": 1.522}
{"bond": "C7-O8", "length_angstrom": 1.428}
{"bond": "C5-C9", "length_angstrom": 1.478}
{"bond": "C9-N10", "length_angstrom": 1.465}
{"bond": "N10-C11", "length_angstrom": 1.404}
{"bond": "C11=C12", "length_angstrom": 1.345}
{"bond": "C12-C13", "length_angstrom": 1.448}
{"bond": "C13=C14", "length_angstrom": 1.340}
{"bond": "C14-C15", "length_angstrom": 1.507}
{"bond": "C15-N16", "length_angstrom": 1.452}
{"bond": "N16-C17", "length_angstrom": 1.388}
{"bond": "C17:C18", "length_angstrom": 1.421}
{"bond": "C18:N19", "length_angstrom": 1.310}
{"bond": "N19:O20", "length_angstrom": 1.381}
{"bond": "O20:C21", "length_angstrom": 1.352}
{"bond": "N10-C5", "length_angstrom": 1.481}
{"bond": "C21:C17", "length_angstrom": 1.361}
{"bond": "C1-H22", "length_angstrom": 1.087}
{"bond": "C1-H23", "length_angstrom": 1.088}
{"bond": "C1-H24", "length_angstrom": 1.088}
{"bond": "N4-H25", "length_angstrom": 1.011}
{"bond": "C6-H26", "length_angstrom": 1.089}
{"bond": "C6-H27", "length_angstrom": 1.092}
{"bond": "C7-H28", "length_angstrom": 1.094}
{"bond": "C7-H29", "length_angstrom": 1.092}
{"bond": "O8-H30", "length_angstrom": 0.966}
{"bond": "C9-H31", "length_angstrom": 1.078}
{"bond": "C9-H32", "length_angstrom": 1.086}
{"bond": "C11-H33", "length_angstrom": 1.086}
{"bond": "C12-H34", "length_angstrom": 1.082}
{"bond": "C13-H35", "length_angstrom": 1.085}
{"bond": "C14-H36", "length_angstrom": 1.086}
{"bond": "C15-H37", "length_angstrom": 1.091}
{"bond": "C15-H38", "length_angstrom": 1.093}
{"bond": "N16-H39", "length_angstrom": 1.008}
{"bond": "C18-H40", "length_angstrom": 1.078}
{"bond": "C21-H41", "length_angstrom": 1.074}

{"angle": "C1-C2-O3", "value_degrees": 121.3}
{"angle": "C1-C2-N4", "value_degrees": 114.0}
{"angle": "O3-C2-N4", "value_degrees": 124.7}
{"angle": "C2-N4-C5", "value_degrees": 127.4}
{"angle": "N4-C5-C6", "value_degrees": 111.3}
{"angle": "N4-C5-C9", "value_degrees": 122.7}
{"angle": "N4-C5-N10", "value_degrees": 116.6}
{"angle": "C6-C5-C9", "value_degrees": 118.7}
{"angle": "C6-C5-N10", "value_degrees": 119.1}
{"angle": "C9-C5-N10", "value_degrees": 59.3}
{"angle": "C5-C6-C7", "value_degrees": 114.4}
{"angle": "C6-C7-O8", "value_degrees": 108.0}
{"angle": "C5-C9-N10", "value_degrees": 60.4}
{"angle": "C9-N10-C11", "value_degrees": 117.6}

CC(=O)CN(C)c1cnccn1:

{"bond": "C1-C2", "length_angstrom": 1.503}
{"bond": "C2=O3", "length_angstrom": 1.209}
{"bond": "C2-C4", "length_angstrom": 1.525}
{"bond": "C4-N5", "length_angstrom": 1.440}
{"bond": "N5-C6", "length_angstrom": 1.452}
{"bond": "N5-C7", "length_angstrom": 1.374}
{"bond": "C7:C8", "length_angstrom": 1.414}
{"bond": "C8:N9", "length_angstrom": 1.322}
{"bond": "N9:C10", "length_angstrom": 1.340}
{"bond": "C10:C11", "length_angstrom": 1.381}
{"bond": "C11:N12", "length_angstrom": 1.336}
{"bond": "N12:C7", "length_angstrom": 1.335}
{"bond": "C1-H13", "length_angstrom": 1.090}
{"bond": "C1-H14", "length_angstrom": 1.085}
{"bond": "C1-H15", "length_angstrom": 1.091}
{"bond": "C4-H16", "length_angstrom": 1.092}
{"bond": "C4-H17", "length_angstrom": 1.088}
{"bond": "C6-H18", "length_angstrom": 1.092}
{"bond": "C6-H19", "length_angstrom": 1.089}
{"bond": "C6-H20", "length_angstrom": 1.087}
{"bond": "C8-H21", "length_angstrom": 1.080}
{"bond": "C10-H22", "length_angstrom": 1.080}
{"bond": "C11-H23", "length_angstrom": 1.082}

{"angle": "C1-C2-O3", "value_degrees": 123.1}
{"angle": "C1-C2-C4", "value_degrees": 115.8}
{"angle": "O3-C2-C4", "value_degrees": 121.1}
{"angle": "C2-C4-N5", "value_degrees": 113.4}
{"angle": "C4-N5-C6", "value_degrees": 117.5}
{"angle": "C4-N5-C7", "value_degrees": 116.4}
{"angle": "C6-N5-C7", "value_degrees": 118.7}
{"angle": "N5-C7-C8", "value_degrees": 122.0}
{"angle": "N5-C7-N12", "value_degrees": 117.4}
{"angle": "C8-C7-N12", "value_degrees": 120.6}
{"angle": "C7-C8-N9", "value_degrees": 122.0}
{"angle": "C8-N9-C10", "value_degrees": 117.0}
{"angle": "N9-C10-C11", "value_degrees": 121.1}
{"angle": "C10-C11-N12", "value_degrees": 122.7}

CC(=O)N[C@H]1C[C@](Br)(O[C@@]23CCC[C@H]2CSC3)CCS1:

{"bond": "C1-C2", "length_angstrom": 1.506}
{"bond": "C2=O3", "length_angstrom": 1.214}
{"bond": "C2-N4", "length_angstrom": 1.378}
{"bond": "N4-C5", "length_angstrom": 1.434}
{"bond": "C5-C6", "length_angstrom": 1.531}
{"bond": "C6-C7", "length_angstrom": 1.522}
{"bond": "C7-Br8", "length_angstrom": 2.029}
{"bond": "C7-O9", "length_angstrom": 1.379}
{"bond": "O9-C10", "length_angstrom": 1.449}
{"bond": "C10-C11", "length_angstrom": 1.522}
{"bond": "C11-C12", "length_angstrom": 1.552}
{"bond": "C12-C13", "length_angstrom": 1.554}
{"bond": "C13-C14", "length_angstrom": 1.522}
{"bond": "C14-C15", "length_angstrom": 1.515}
{"bond": "C15-S16", "length_angstrom": 1.839}
{"bond": "S16-C17", "length_angstrom": 1.834}
{"bond": "C7-C18", "length_angstrom": 1.524}
{"bond": "C18-C19", "length_angstrom": 1.522}
{"bond": "C19-S20", "length_angstrom": 1.807}
{"bond": "S20-C5", "length_angstrom": 1.828}
{"bond": "C14-C10", "length_angstrom": 1.530}
{"bond": "C17-C10", "length_angstrom": 1.520}
{"bond": "C1-H21", "length_angstrom": 1.084}
{"bond": "C1-H22", "length_angstrom": 1.090}
{"bond": "C1-H23", "length_angstrom": 1.090}
{"bond": "N4-H24", "length_angstrom": 1.010}
{"bond": "C5-H25", "length_angstrom": 1.088}
{"bond": "C6-H26", "length_angstrom": 1.091}
{"bond": "C6-H27", "length_angstrom": 1.090}
{"bond": "C11-H28", "length_angstrom": 1.085}
{"bond": "C11-H29", "length_angstrom": 1.091}
{"bond": "C12-H30", "length_angstrom": 1.087}
{"bond": "C12-H31", "length_angstrom": 1.089}
{"bond": "C13-H32", "length_angstrom": 1.089}
{"bond": "C13-H33", "length_angstrom": 1.088}
{"bond": "C14-H34", "length_angstrom": 1.095}
{"bond": "C15-H35", "length_angstrom": 1.087}
{"bond": "C15-H36", "length_angstrom": 1.088}
{"bond": "C17-H37", "length_angstrom": 1.085}
{"bond": "C17-H38", "length_angstrom": 1.089}
{"bond": "C18-H39", "length_angstrom": 1.088}
{"bond": "C18-H40", "length_angstrom": 1.090}
{"bond": "C19-H41", "length_angstrom": 1.088}
{"bond": "C19-H42", "length_angstrom": 1.091}

{"angle": "C1-C2-O3", "value_degrees": 123.0}
{"angle": "C1-C2-N4", "value_degrees": 116.7}
{"angle": "O3-C2-N4", "value_degrees": 120.2}
{"angle": "C2-N4-C5", "value_degrees": 125.7}
{"angle": "N4-C5-C6", "value_degrees": 109.0}
{"angle": "N4-C5-S20", "value_degrees": 111.0}
{"angle": "C6-C5-S20", "value_degrees": 111.2}
{"angle": "C5-C6-C7", "value_degrees": 113.0}
{"angle": "C6-C7-Br8", "value_degrees": 105.4}
{"angle": "C6-C7-O9", "value_degrees": 116.2}
{"angle": "C6-C7-C18", "value_degrees": 113.6}
{"angle": "Br8-C7-O9", "value_degrees": 111.9}
{"angle": "Br8-C7-C18", "value_degrees": 103.5}
{"angle": "O9-C7-C18", "value_degrees": 105.6}

C=C(C)c1cccc(Br)c1:

{"bond": "C1=C2", "length_angstrom": 1.339}
{"bond": "C2-C3", "length_angstrom": 1.502}
{"bond": "C2-C4", "length_angstrom": 1.482}
{"bond": "C4:C5", "length_angstrom": 1.400}
{"bond": "C5:C6", "length_angstrom": 1.387}
{"bond": "C6:C7", "length_angstrom": 1.392}
{"bond": "C7:C8", "length_angstrom": 1.386}
{"bond": "C8-Br9", "length_angstrom": 1.891}
{"bond": "C8:C10", "length_angstrom": 1.388}
{"bond": "C10:C4", "length_angstrom": 1.398}
{"bond": "C1-H11", "length_angstrom": 1.080}
{"bond": "C1-H12", "length_angstrom": 1.081}
{"bond": "C3-H13", "length_angstrom": 1.087}
{"bond": "C3-H14", "length_angstrom": 1.090}
{"bond": "C3-H15", "length_angstrom": 1.091}
{"bond": "C5-H16", "length_angstrom": 1.080}
{"bond": "C6-H17", "length_angstrom": 1.081}
{"bond": "C7-H18", "length_angstrom": 1.079}
{"bond": "C10-H19", "length_angstrom": 1.079}

{"angle": "C1-C2-C3", "value_degrees": 120.9}
{"angle": "C1-C2-C4", "value_degrees": 121.4}
{"angle": "C3-C2-C4", "value_degrees": 117.7}
{"angle": "C2-C4-C5", "value_degrees": 121.4}
{"angle": "C2-C4-C10", "value_degrees": 120.3}
{"angle": "C5-C4-C10", "value_degrees": 118.3}
{"angle": "C4-C5-C6", "value_degrees": 120.9}
{"angle": "C5-C6-C7", "value_degrees": 120.7}
{"angle": "C6-C7-C8", "value_degrees": 118.2}
{"angle": "C7-C8-Br9", "value_degrees": 119.3}
{"angle": "C7-C8-C10", "value_degrees": 121.8}
{"angle": "Br9-C8-C10", "value_degrees": 118.9}
{"angle": "C8-C10-C4", "value_degrees": 120.0}